Conformers of C[Si](C)(C)[C@@H]1CSCO[C@@H](C(=O)Oc2cc3ccnnc3nn2)C1 (computed, gas phase, atoms numbered as in the SMILES, hydrogens last, ±0.1 kcal/mol):

conformer,shape,relative energy (kcal/mol)
1,C1-Si2-C5-C6 -169°; O9-C10-C11-O12 4°; C10-C11-O13-C14 -170°; C11-O13-C14-C15 -117°,0.00
2,C1-Si2-C5-C6 -166°; O9-C10-C11-O12 -168°; C10-C11-O13-C14 166°; C11-O13-C14-C15 107°,0.56
3,C1-Si2-C5-C6 -50°; O9-C10-C11-O12 11°; C10-C11-O13-C14 178°; C11-O13-C14-C15 -58°,0.96
4,C1-Si2-C5-C6 56°; O9-C10-C11-O12 21°; C10-C11-O13-C14 -166°; C11-O13-C14-C15 -101°,1.13
5,C1-Si2-C5-C6 -172°; O9-C10-C11-O12 -6°; C10-C11-O13-C14 -179°; C11-O13-C14-C15 32°,1.82